Geometry of C[C@@H](c1ccnc(C(N)=O)n1)[C@H]1CCC[C@@H](N(C)C)C1, C15H24N4O, calculated (gas phase, Å, at the energy minimum):

44
C[C@@H](c1ccnc(C(N)=O)n1)[C@H]1CCC[C@@H](N(C)C)C1 C15H24N4O
C -2.396 -2.314 0.744
C -1.737 -1.187 -0.053
C -2.232 0.133 0.473
C -2.965 1.028 -0.301
C -3.356 2.216 0.293
N -3.053 2.510 1.559
C -2.352 1.583 2.218
C -1.993 1.893 3.661
N -2.447 3.097 4.077
O -1.362 1.121 4.350
N -1.930 0.417 1.744
C -0.200 -1.227 0.010
C 0.367 -2.567 -0.453
C 1.892 -2.570 -0.416
C 2.475 -1.432 -1.248
C 1.928 -0.090 -0.758
N 2.476 1.102 -1.411
C 2.366 1.096 -2.858
C 3.848 1.361 -1.018
C 0.405 -0.093 -0.821
H -2.052 -2.287 1.777
H -2.163 -3.286 0.317
H -3.480 -2.200 0.745
H -2.039 -1.264 -1.103
H -3.213 0.808 -1.329
H -3.923 2.958 -0.252
H -2.948 3.686 3.438
H -2.237 3.390 5.011
H 0.077 -1.074 1.059
H -0.011 -3.377 0.170
H 0.029 -2.763 -1.477
H 2.272 -3.530 -0.769
H 2.223 -2.462 0.621
H 3.565 -1.444 -1.193
H 2.202 -1.578 -2.297
H 2.200 0.010 0.299
H 1.339 0.910 -3.162
H 3.012 0.348 -3.341
H 2.655 2.076 -3.236
H 4.561 0.612 -1.395
H 3.921 1.389 0.068
H 4.153 2.333 -1.406
H 0.048 0.879 -0.476
H 0.075 -0.211 -1.859

Rotational constants (GHz): 0.471, 0.194, 0.175